**Bonds broken and formed, computed (gas phase, 298.15 K, bond dissociation enthalpies in kJ/mol, ±2 kJ/mol)**

CC(=O)C(N)C(=O)OCBr + N → NBr + COC(=O)C(N)C(C)=O; broken Br-C in CC(=O)C(N)C(=O)OCBr 283.5, N-H in N 448.6; formed Br-N in NBr 217.8, C-H in COC(=O)C(N)C(C)=O 417.7; ΔH 732.1 - 635.5 = 96.6 kJ/mol

CC(C)(C)CC=CCCl + [H][H] → CC(C)CC=CCCl + C; broken C-C in CC(C)(C)CC=CCCl 366.2, H-H in [H][H] 435.4; formed C-H in CC(C)CC=CCCl 406.9, C-H in C 438.0; ΔH 801.6 - 844.9 = -43.3 kJ/mol